Binding of pairs of molecules, computed (gas phase, best geometry found, against the relaxed molecules far apart, ±0.1 kcal/mol):

pair: interaction energy (kcal/mol)
CC(C)CCO with S: -3.6
BrN1CC1 with c1ccsc1: -3.7
C[C@@H]1COCO1 with c1ccccc1: -3.8
Oc1ccccc1 with Fc1ccccc1: -5.0
C#C[C@@H](Cl)CBr with c1ccncc1: -5.5
Nc1ccccc1 with BrBr: -7.5
OC/C=C/CO with CNC: -9.5
O=[N+]([O-])CCBr with O=c1cccc[nH]1: -9.6